Calculated electron affinities of radicals (isolated molecules, 298.15 K, from a machine-learned potential, ±0.019 eV)

{"radical": "COP[CH]C(=O)O", "anion": "COP[CH-]C(=O)O", "electron_affinity_ev": 2.427}
{"radical": "COPCC([O])=O", "anion": "COPCC(=O)[O-]", "electron_affinity_ev": 3.661}